Electron affinities of radicals, calculated (isolated molecules, 298.15 K, ±1.8 kJ/mol)

radical,anion,electron affinity (kJ/mol)
[NH]c1c[nH]c(F)n1,[NH-]c1c[nH]c(F)n1,112.8
NC1=C[N]C(F)=N1,Nc1c[n-]c(F)n1,204.2